Bonds broken and formed, calculated (gas phase, 298.15 K, bond dissociation enthalpies in kcal/mol, ±0.5 kcal/mol)

N#CCCC(=O)C=CO + hydrogen chloride, Cl -> N#CCCCl + O=CC=CO
Broken: C-C in N#CCCC(=O)C=CO 89.2, Cl-H in hydrogen chloride, Cl 103.0
Formed: C-Cl in N#CCCCl 84.0, C-H in O=CC=CO 93.3
ΔH = 192.2 - 177.3 = 14.9 kcal/mol